Conformers of O=C[C@@H]1CCC=C[C@@H]1c1ccc(C(F)(F)F)cc1, calculated (isolated molecules, atoms numbered as in the SMILES, hydrogens last, machine-learned potential, ±0.1 kcal/mol)

| conformer | shape | energy above the lowest (kcal/mol) |
| --- | --- | --- |
| 1 | O1-C2-C3-C4 -143°; C7-C8-C9-C10 -36°; C11-C12-C13-F14 90° | 0.00 |
| 2 | O1-C2-C3-C4 -14°; C7-C8-C9-C10 154°; C11-C12-C13-F14 -152° | 0.51 |
| 3 | O1-C2-C3-C4 -79°; C7-C8-C9-C10 53°; C11-C12-C13-F14 -157° | 2.88 |